Calculated positions (Å), relaxed molecules. Atoms in the order of the SMILES, hydrogens last

{"atoms": ["C", "C", "C", "C", "C", "C", "C", "C", "C", "C", "C", "H", "H", "H", "H", "H", "H", "H", "H", "H", "H", "H", "H"],
 "positions": [[1.055, 2.184, -1.527], [0.801, 0.996, -0.973], [1.86, 0.199, -0.274], [-0.593, 0.414, -1.025], [-0.617, -0.974, -1.649], [-0.778, -1.953, -0.738], [-0.922, -1.351, 0.573], [-0.606, -1.594, 1.866], [-0.573, -0.305, 2.563], [-0.824, 0.708, 1.7], [-1.194, 0.112, 0.377], [0.28, 2.749, -2.028], [2.044, 2.618, -1.49], [1.572, -0.005, 0.758], [2.006, -0.764, -0.763], [2.806, 0.738, -0.272], [-1.221, 1.106, -1.587], [-0.469, -1.127, -2.71], [-0.75, -3.013, -0.947], [-0.331, -2.54, 2.304], [-0.364, -0.191, 3.616], [-0.9, 1.755, 1.953], [-2.281, 0.235, 0.275]]}

Bonds of each atom but hydrogen, with their lengths:
C1: C2 1.335, H12 1.082, H13 1.081
C2: C1 1.335, C3 1.498, C4 1.512
C3: C2 1.498, H14 1.091, H15 1.090, H16 1.089
C4: C2 1.512, C5 1.522, C11 1.555, H17 1.090
C5: C4 1.522, C6 1.347, H18 1.082
C6: C5 1.347, C7 1.450, H19 1.081
C7: C6 1.450, C8 1.353, C11 1.501
C8: C7 1.353, C9 1.466, H20 1.078
C9: C8 1.466, C10 1.354, H21 1.080
C10: C9 1.354, C11 1.497, H22 1.080
C11: C4 1.555, C7 1.501, C10 1.497, H23 1.099

Double bonds: C1=C2, C5=C6, C7=C8, C9=C10

SMILES: C=C(C)[C@H]1C=CC2=CC=C[C@H]21

{"atoms": ["O", "C", "N", "C", "C", "O", "C", "C", "C", "C", "C", "C", "H", "H", "H", "H", "H", "H", "H", "H", "H"],
 "positions": [[1.64, 1.823, 3.588], [1.222, 1.067, 2.75], [1.532, 1.139, 1.396], [1.68, 2.447, 0.767], [0.535, 1.573, 0.437], [0.539, 0.968, -0.8], [-0.194, -0.184, -0.936], [-0.808, -0.845, 0.12], [-1.532, -2.009, -0.137], [-1.636, -2.511, -1.425], [-1.009, -1.84, -2.473], [-0.289, -0.681, -2.234], [0.59, 0.2, 2.991], [2.481, 2.512, 0.048], [1.509, 3.309, 1.395], [-0.449, 1.819, 0.821], [-0.727, -0.479, 1.131], [-2.008, -2.524, 0.686], [-2.196, -3.415, -1.615], [-1.082, -2.221, -3.482], [0.202, -0.146, -3.033]]}

Bonds of each atom but hydrogen, with their lengths:
O1: C2 1.204
C2: O1 1.204, N3 1.391, H13 1.100
N3: C2 1.391, C4 1.459, C5 1.450
C4: N3 1.459, C5 1.478, H14 1.078, H15 1.080
C5: N3 1.450, C4 1.478, O6 1.377, H16 1.085
O6: C5 1.377, C7 1.372
C7: O6 1.372, C8 1.389, C12 1.393
C8: C7 1.389, C9 1.395, H17 1.078
C9: C8 1.395, C10 1.386, H18 1.081
C10: C9 1.386, C11 1.393, H19 1.080
C11: C10 1.393, C12 1.385, H20 1.081
C12: C7 1.393, C11 1.385, H21 1.080

Double bond: O1=C2
Aromatic bonds: C7:C8, C7:C12, C8:C9, C9:C10, C10:C11, C11:C12

SMILES: O=CN1C[C@H]1Oc1ccccc1